Bond dissociation enthalpy by substituent, computed (gas phase, 298.15 K, machine-learned potential, ±0.02 eV):

substituent: molecule, product, bond dissociation enthalpy (eV)
methoxy: CCOc1cccc(OC)c1, [CH2]C + COc1cccc([O])c1, 2.864
dimethylamino: CCOc1cccc(N(C)C)c1, [CH2]C + CN(C)c1cccc([O])c1, 2.881
amino: CCOc1cccc(N)c1, [CH2]C + Nc1cccc([O])c1, 2.888
tert-butyl: CCOc1cccc(C(C)(C)C)c1, [CH2]C + CC(C)(C)c1cccc([O])c1, 2.890
methylthio: CCOc1cccc(SC)c1, [CH2]C + CSc1cccc([O])c1, 2.891
methyl: CCOc1cccc(C)c1, [CH2]C + Cc1cccc([O])c1, 2.894
isopropyl: CCOc1cccc(C(C)C)c1, [CH2]C + CC(C)c1cccc([O])c1, 2.898
aminomethyl: CCOc1cccc(CN)c1, [CH2]C + NCc1cccc([O])c1, 2.899
ethyl: CCOc1cccc(CC)c1, [CH2]C + CCc1cccc([O])c1, 2.900
hydroxy: CCOc1cccc(O)c1, [CH2]C + [O]c1cccc(O)c1, 2.901
cyclopropyl: CCOc1cccc(C2CC2)c1, [CH2]C + [O]c1cccc(C2CC2)c1, 2.904
benzyl: CCOc1cccc(Cc2ccccc2)c1, [CH2]C + [O]c1cccc(Cc2ccccc2)c1, 2.907
H: CCOc1ccccc1, [CH2]C + [O]c1ccccc1, 2.916
hydroxymethyl: CCOc1cccc(CO)c1, [CH2]C + [O]c1cccc(CO)c1, 2.926
phenyl: CCOc1cccc(-c2ccccc2)c1, [CH2]C + [O]c1cccc(-c2ccccc2)c1, 2.928
mercapto: CCOc1cccc(S)c1, [CH2]C + [O]c1cccc(S)c1, 2.932
acetoxy: CCOc1cccc(OC(C)=O)c1, [CH2]C + CC(=O)Oc1cccc([O])c1, 2.935
vinyl: C=Cc1cccc(OCC)c1, C=Cc1cccc([O])c1 + [CH2]C, 2.941
fluoro: CCOc1cccc(F)c1, [CH2]C + [O]c1cccc(F)c1, 2.961
ethynyl: C#Cc1cccc(OCC)c1, C#Cc1cccc([O])c1 + [CH2]C, 2.968
chloro: CCOc1cccc(Cl)c1, [CH2]C + [O]c1cccc(Cl)c1, 2.971
carbamoyl: CCOc1cccc(C(N)=O)c1, [CH2]C + NC(=O)c1cccc([O])c1, 2.971
bromo: CCOc1cccc(Br)c1, [CH2]C + [O]c1cccc(Br)c1, 2.972
acetyl: CCOc1cccc(C(C)=O)c1, [CH2]C + CC(=O)c1cccc([O])c1, 2.979
methoxycarbonyl: CCOc1cccc(C(=O)OC)c1, [CH2]C + COC(=O)c1cccc([O])c1, 2.987
carboxy: CCOc1cccc(C(=O)O)c1, [CH2]C + [O]c1cccc(C(=O)O)c1, 3.004
trifluoromethyl: CCOc1cccc(C(F)(F)F)c1, [CH2]C + [O]c1cccc(C(F)(F)F)c1, 3.009
formyl: CCOc1cccc(C=O)c1, [CH2]C + [O]c1cccc(C=O)c1, 3.011
methylsulfonyl: CCOc1cccc(S(C)(=O)=O)c1, [CH2]C + CS(=O)(=O)c1cccc([O])c1, 3.052
cyano: CCOc1cccc(C#N)c1, [CH2]C + N#Cc1cccc([O])c1, 3.053
nitro: CCOc1cccc([N+](=O)[O-])c1, [CH2]C + [O]c1cccc([N+](=O)[O-])c1, 3.071

acetyl: COC(Cc1ccc(C#N)cc1)(OC)C(C)=O, C[O] + CO[C](Cc1ccc(C#N)cc1)C(C)=O, 3.284
methylsulfonyl: COC(Cc1ccc(C#N)cc1)(OC)S(C)(=O)=O, C[O] + CO[C](Cc1ccc(C#N)cc1)S(C)(=O)=O, 3.639
2-hydroxyethyl: COC(CCO)(Cc1ccc(C#N)cc1)OC, C[O] + CO[C](CCO)Cc1ccc(C#N)cc1, 3.833
H: COC(Cc1ccc(C#N)cc1)OC, C[O] + CO[CH]Cc1ccc(C#N)cc1, 3.844
chloro: COC(Cl)(Cc1ccc(C#N)cc1)OC, C[O] + CO[C](Cl)Cc1ccc(C#N)cc1, 3.847
cyanomethyl: COC(CC#N)(Cc1ccc(C#N)cc1)OC, C[O] + CO[C](CC#N)Cc1ccc(C#N)cc1, 3.902

benzyl: NNC(=S)NCc1ccccc1, [NH]N + S=[C]NCc1ccccc1, 3.250
H: NNC(N)=S, [NH]N + N[C]=S, 3.324
dimethylamino: CN(C)NC(=S)NN, CN(C)N[C]=S + [NH]N, 3.335
trimethylsilyl: C[Si](C)(C)NC(=S)NN, C[Si](C)(C)N[C]=S + [NH]N, 3.335
trifluoromethyl: NNC(=S)NC(F)(F)F, [NH]N + FC(F)(F)N[C]=S, 3.342
methylthio: CSNC(=S)NN, CSN[C]=S + [NH]N, 3.350
ethynyl: C#CNC(=S)NN, C#CN[C]=S + [NH]N, 3.496
methoxycarbonyl: COC(=O)NC(=S)NN, COC(=O)N[C]=S + [NH]N, 3.584